## Vibrations (calculated, gas phase, harmonic)

### CN[C@H]1CC[C@H](C(C)(C)C)CN1, C10H22N2

Vibrational wavenumbers, cm⁻¹: 27, 62, 106, 153, 179, 208, 230, 239, 258, 261, 275, 289, 327, 340, 384, 420, 441, 470, 479, 499, 518, 592, 726, 777, 807, 823, 889, 912, 944, 949, 951, 957, 986, 1003, 1029, 1046, 1050, 1095, 1110, 1125, 1136, 1151, 1169, 1196, 1215, 1245, 1258, 1271, 1288, 1308, 1331, 1339, 1345, 1369, 1385, 1398, 1402, 1404, 1406, 1430, 1454, 1474, 1486, 1488, 1492, 1492, 1494, 1498, 1503, 1506, 1515, 1518, 1527, 1533, 2968, 2997, 3010, 3022, 3024, 3025, 3027, 3030, 3037, 3085, 3088, 3088, 3095, 3096, 3099, 3104, 3114, 3116, 3118, 3121, 3464, 3515
Zero-point energy: 8.629 eV
Entropy at 298.15 K (vibrations below 60 cm^-1 counted as 60): 473.1 J/(mol K)
Rotational constants (GHz): 2.120, 0.459, 0.423

### CN[C@H]1CC[C@H](C(C)C)CO1, C9H19NO

Vibrational wavenumbers, cm⁻¹: 46, 66, 99, 169, 185, 221, 233, 240, 250, 296, 304, 344, 372, 416, 456, 496, 501, 570, 652, 774, 801, 853, 868, 910, 930, 957, 974, 978, 1000, 1035, 1053, 1068, 1107, 1114, 1132, 1162, 1181, 1204, 1214, 1226, 1246, 1257, 1309, 1319, 1332, 1346, 1362, 1375, 1386, 1404, 1408, 1424, 1426, 1428, 1460, 1487, 1493, 1497, 1504, 1504, 1508, 1515, 1518, 1520, 1538, 2975, 2978, 3005, 3012, 3023, 3025, 3031, 3037, 3049, 3073, 3098, 3099, 3105, 3106, 3109, 3110, 3118, 3129, 3544
Zero-point energy: 7.541 eV
Entropy at 298.15 K (vibrations below 60 cm^-1 counted as 60): 448.7 J/(mol K)
Rotational constants (GHz): 2.536, 0.559, 0.529

### CN[C@H]1CC[C@H](C(N)=O)[C@H]1OC(F)(F)F, C8H13F3N2O2

Vibrational wavenumbers, cm⁻¹: 20, 33, 47, 62, 76, 129, 146, 172, 197, 240, 275, 296, 320, 332, 353, 398, 449, 451, 525, 571, 604, 623, 662, 669, 679, 707, 752, 801, 843, 851, 890, 936, 948, 992, 1024, 1054, 1080, 1092, 1123, 1131, 1149, 1161, 1174, 1199, 1223, 1238, 1257, 1271, 1300, 1310, 1313, 1331, 1348, 1358, 1398, 1419, 1422, 1463, 1488, 1493, 1507, 1511, 1527, 1633, 1768, 2978, 2986, 3057, 3074, 3086, 3088, 3091, 3120, 3132, 3144, 3530, 3593, 3729
Zero-point energy: 6.102 eV
Entropy at 298.15 K (vibrations below 60 cm^-1 counted as 60): 514.8 J/(mol K)
Rotational constants (GHz): 0.637, 0.570, 0.349

### CN[C@H]1CC[C@H](C(N)=O)[C@@H]1OC(F)(F)F, C8H13F3N2O2

Vibrational wavenumbers, cm⁻¹: 20, 43, 56, 70, 88, 95, 142, 166, 195, 234, 261, 266, 317, 360, 400, 408, 443, 480, 502, 527, 580, 601, 634, 666, 684, 736, 756, 803, 816, 848, 891, 937, 959, 997, 1028, 1053, 1080, 1093, 1114, 1138, 1164, 1173, 1185, 1192, 1225, 1244, 1262, 1280, 1286, 1310, 1320, 1327, 1340, 1359, 1393, 1432, 1447, 1462, 1484, 1490, 1505, 1509, 1527, 1635, 1763, 2980, 2990, 3063, 3075, 3076, 3086, 3096, 3123, 3131, 3141, 3505, 3598, 3734
Zero-point energy: 6.100 eV
Entropy at 298.15 K (vibrations below 60 cm^-1 counted as 60): 516.1 J/(mol K)
Rotational constants (GHz): 0.710, 0.524, 0.365

### CN[C@H]1CC[C@@H](C(N)=O)[C@H]1OC(F)(F)F, C8H13F3N2O2

Vibrational wavenumbers, cm⁻¹: 29, 50, 65, 72, 100, 128, 171, 172, 202, 255, 292, 309, 327, 354, 397, 454, 482, 493, 517, 567, 630, 635, 645, 681, 688, 761, 782, 809, 838, 882, 905, 935, 940, 988, 1016, 1036, 1060, 1101, 1131, 1141, 1155, 1163, 1181, 1195, 1227, 1237, 1267, 1293, 1309, 1317, 1329, 1338, 1350, 1365, 1384, 1402, 1434, 1464, 1488, 1500, 1510, 1516, 1526, 1645, 1764, 2984, 2992, 3054, 3084, 3091, 3095, 3111, 3119, 3135, 3136, 3472, 3511, 3681
Zero-point energy: 6.129 eV
Entropy at 298.15 K (vibrations below 60 cm^-1 counted as 60): 503.6 J/(mol K)
Rotational constants (GHz): 0.770, 0.497, 0.398

### CN[C@H]1CC[C@@H](C(N)=O)[C@@H]1OC(F)(F)F, C8H13F3N2O2

Vibrational wavenumbers, cm⁻¹: 19, 30, 50, 65, 94, 126, 143, 191, 206, 225, 237, 263, 280, 331, 379, 388, 434, 460, 506, 589, 607, 625, 632, 654, 676, 742, 781, 806, 859, 882, 914, 935, 963, 973, 994, 1050, 1059, 1076, 1098, 1111, 1145, 1160, 1174, 1180, 1220, 1234, 1251, 1271, 1283, 1303, 1322, 1325, 1343, 1351, 1374, 1413, 1438, 1463, 1488, 1505, 1509, 1514, 1554, 1630, 1753, 2976, 3060, 3072, 3075, 3086, 3088, 3104, 3123, 3128, 3133, 3495, 3607, 3750
Zero-point energy: 6.097 eV
Entropy at 298.15 K (vibrations below 60 cm^-1 counted as 60): 514.7 J/(mol K)
Rotational constants (GHz): 0.764, 0.458, 0.389